# Electron affinities of radicals, calculated (gas phase, 298.15 K, machine-learned potential, ±2 kJ/mol)

| radical | anion | electron affinity (kJ/mol) |
| --- | --- | --- |
| CC#CCC(=N[O])C(C)C | CC#CCC(=N[O-])C(C)C | 155 |
| CC#CC(C[CH]C#N)=NO | CC#CC(C[CH-]C#N)=NO | 167 |
| C=CCCC(CCl)=N[O] | C=CCCC(CCl)=N[O-] | 202 |
| CC#CC(CCC#N)=N[O] | CC#CC(CCC#N)=N[O-] | 228 |